## Reaction thermochemistry (computed, isolated molecules, 298.15 K, machine-learned potential, ±3 kJ/mol)

reaction,heat of reaction (kJ/mol),ΔG (kJ/mol),log10 K
N#Cc1ccc(C2(Cl)OCOO2)cc1 + Cl ⇌ N#Cc1ccc(C2OCOO2)cc1 + ClCl,130.4,126.3,-22.1
C[Si](C)(C)CO + O=CO ⇌ C[Si](C)(C)COC=O + O,-23.4,-17.8,3.1
Cc1ccc(C(CS(C)=O)N=O)c(Cl)c1 + Cl ⇌ Cc1ccc(C(CS(C)=O)N=O)cc1 + ClCl,118.9,114.8,-20.1
CN=C(C)c1ccnc(F)c1 + O ⇌ CC(=O)c1ccnc(F)c1 + CN,6.4,1.7,-0.3
Clc1cccc(-c2ccc(-c3ccccc3)nn2)c1 + Cl ⇌ c1ccc(-c2ccc(-c3ccccc3)nn2)cc1 + ClCl,122.9,121.9,-21.4
CC(C)c1cccnc1C(C)(C)C ⇌ CC(C)(C)c1ncccc1C1CC1 + [H][H],155.4,122.6,-21.5